## Reaction energies (computed, isolated molecules, 298.15 K, ±3 kJ/mol)

{"reaction": "O=CC1(O)COC(F)O1 + hydroxylamine, NO → ON=CC1(O)COC(F)O1 + water, O", "reaction_enthalpy_kj_per_mol": -55.3}
{"reaction": "O=CC1(O)COC(F)O1 + methane, C → formaldehyde, C=O + CC1(O)COC(F)O1", "reaction_enthalpy_kj_per_mol": 24.9}
{"reaction": "O=CC1(O)COC(F)O1 + hydrogen cyanide, C#N → N#CC(O)C1(O)COC(F)O1", "reaction_enthalpy_kj_per_mol": -62.1}
{"reaction": "O=CC1(O)COC(F)O1 + water, O → OC(O)C1(O)COC(F)O1", "reaction_enthalpy_kj_per_mol": -49.8}
{"reaction": "O=CC1(O)COC(F)O1 + chlorine, ClCl → O=CC1(O)OC(F)OC1Cl + hydrogen chloride, Cl", "reaction_enthalpy_kj_per_mol": -113.3}
{"reaction": "O=CC1(O)COC(F)O1 → O=CC1=COC(F)O1 + water, O", "reaction_enthalpy_kj_per_mol": 66.5}
{"reaction": "O=CC1(O)COC(F)O1 + methylamine, CN → CN=CC1(O)COC(F)O1 + water, O", "reaction_enthalpy_kj_per_mol": -33.9}
{"reaction": "O=CC1(O)COC(F)O1 + hydrogen peroxide, OO → O=C(O)C1(O)COC(F)O1 + water, O", "reaction_enthalpy_kj_per_mol": -359.4}
{"reaction": "CN(C)c1cc(O)n[nH]1 + chlorine, ClCl → CN(CCl)c1cc(O)n[nH]1 + hydrogen chloride, Cl", "reaction_enthalpy_kj_per_mol": -137.2}
{"reaction": "CN(C)c1cc(O)n[nH]1 + nitric acid, O[N+](=O)[O-] → CN(C)c1[nH]nc(O)c1[N+](=O)[O-] + water, O", "reaction_enthalpy_kj_per_mol": -127.7}
{"reaction": "CN(C)c1cc(O)n[nH]1 + chlorine, ClCl → CN(C)c1[nH]nc(O)c1Cl + hydrogen chloride, Cl", "reaction_enthalpy_kj_per_mol": -101.8}